Bond lengths and angles (calculated, gas phase, atoms numbered as in the SMILES, hydrogens last):

Br[C@H]1COC[C@@H]1COc1cccnc1

bond: length (Å)
Br1-C2: 1.935
C2-C3: 1.514
C3-O4: 1.418
O4-C5: 1.432
C5-C6: 1.538
C6-C7: 1.511
C7-O8: 1.418
O8-C9: 1.359
C9:C10: 1.387
C10:C11: 1.393
C11:C12: 1.384
C12:N13: 1.340
N13:C14: 1.326
C6-C2: 1.522
C14:C9: 1.399

angle: value (degrees)
Br1-C2-C3: 113.1
Br1-C2-C6: 113.0
C3-C2-C6: 101.7
C2-C3-O4: 103.2
C3-O4-C5: 108.7
O4-C5-C6: 107.0
C5-C6-C7: 114.8
C5-C6-C2: 101.6
C7-C6-C2: 114.6
C6-C7-O8: 107.9
C7-O8-C9: 117.1
O8-C9-C10: 125.4
O8-C9-C14: 115.9
C10-C9-C14: 118.8

C#C[C@H]1CCC=C[C@H]1OC(C)=O

bond: length (Å)
C1#C2: 1.206
C2-C3: 1.464
C3-C4: 1.535
C4-C5: 1.523
C5-C6: 1.500
C6=C7: 1.333
C7-C8: 1.497
C8-O9: 1.439
O9-C10: 1.346
C10-C11: 1.499
C10=O12: 1.205
C8-C3: 1.533

angle: value (degrees)
C1-C2-C3: 178.7
C2-C3-C4: 111.3
C2-C3-C8: 111.8
C4-C3-C8: 107.8
C3-C4-C5: 111.4
C4-C5-C6: 111.7
C5-C6-C7: 123.3
C6-C7-C8: 123.1
C7-C8-O9: 106.4
C7-C8-C3: 112.2
O9-C8-C3: 111.7
C8-O9-C10: 115.9
O9-C10-C11: 110.7
O9-C10-O12: 123.7